Computed binding of pairs of molecules (isolated molecules, best geometry found, against the relaxed molecules far apart, machine-learned potential, ±0.1 kcal/mol):

pair: binding energy (kcal/mol)
- C=C=C[C@@H]1CO1 with N: 4.7
- CSCC=S with c1ccccc1: 4.9
- NC(=O)CCO with S: 3.0
- CSC with F: 7.9
- O=CC(=O)S with CF: 3.0
- S=CCS with CC=O: 4.9
- N with O=c1cccc[nH]1: 10.4
- N=C(N)CS with N#Cc1ccccc1: 5.6